## Vibrations, computed (isolated molecules, harmonic)

### C[C@H]1NC[C@H]2[C@H](Cl)CCC[C@]2(N(C)C)O1, C11H21ClN2O

Frequencies (harmonic, cm-1): 74, 83, 91, 141, 163, 172, 200, 232, 236, 248, 276, 282, 320, 329, 341, 365, 397, 409, 445, 468, 508, 526, 544, 576, 605, 660, 716, 772, 774, 865, 873, 880, 896, 910, 951, 980, 997, 1014, 1051, 1068, 1074, 1090, 1106, 1111, 1117, 1125, 1135, 1177, 1181, 1190, 1200, 1212, 1237, 1254, 1272, 1288, 1296, 1323, 1331, 1362, 1369, 1371, 1382, 1387, 1391, 1395, 1419, 1426, 1436, 1471, 1487, 1488, 1492, 1493, 1498, 1503, 1514, 1517, 1528, 1532, 1538, 2971, 3000, 3009, 3024, 3037, 3048, 3049, 3056, 3060, 3091, 3092, 3098, 3101, 3108, 3115, 3119, 3129, 3143, 3151, 3162, 3544
Zero-point energy: 8.757 eV
Entropy at 298.15 K (vibrations below 60 cm^-1 counted as 60): 497.8 J/(mol K)
Rotational constants (GHz): 0.720, 0.472, 0.370

### C[C@H]1NC[C@H]2[C@H](Cl)CCC[C@@]2(N(C)C)O1, C11H21ClN2O

Frequencies (harmonic, cm-1): 61, 91, 105, 133, 172, 185, 218, 222, 227, 258, 268, 303, 306, 327, 356, 363, 381, 402, 427, 475, 482, 527, 551, 568, 591, 672, 733, 777, 821, 854, 854, 880, 909, 926, 932, 966, 989, 1010, 1039, 1062, 1075, 1084, 1094, 1119, 1124, 1134, 1143, 1148, 1183, 1193, 1207, 1223, 1233, 1253, 1269, 1299, 1307, 1317, 1322, 1342, 1368, 1377, 1382, 1388, 1393, 1400, 1410, 1426, 1441, 1473, 1476, 1488, 1493, 1495, 1496, 1501, 1504, 1510, 1515, 1518, 1528, 2958, 2971, 3034, 3035, 3045, 3047, 3064, 3064, 3073, 3078, 3084, 3090, 3093, 3103, 3108, 3124, 3126, 3132, 3142, 3148, 3513
Zero-point energy: 8.747 eV
Entropy at 298.15 K (vibrations below 60 cm^-1 counted as 60): 497.0 J/(mol K)
Rotational constants (GHz): 0.699, 0.467, 0.399

### C[C@H]1NC[C@H]2[C@@H](Cl)CCC[C@]2(N(C)C)O1, C11H21ClN2O

Frequencies (harmonic, cm-1): 84, 93, 107, 127, 162, 186, 199, 222, 230, 233, 250, 271, 306, 326, 349, 388, 403, 445, 452, 501, 518, 529, 563, 588, 622, 627, 684, 730, 758, 862, 866, 881, 894, 918, 970, 984, 1012, 1034, 1038, 1071, 1074, 1088, 1109, 1112, 1115, 1128, 1145, 1163, 1172, 1186, 1198, 1216, 1236, 1261, 1279, 1287, 1299, 1322, 1341, 1357, 1366, 1375, 1381, 1390, 1397, 1407, 1411, 1432, 1440, 1474, 1477, 1481, 1489, 1496, 1496, 1498, 1504, 1507, 1522, 1536, 1549, 2897, 2964, 2994, 3006, 3010, 3016, 3047, 3048, 3051, 3075, 3081, 3091, 3096, 3097, 3103, 3121, 3127, 3136, 3146, 3193, 3557
Zero-point energy: 8.744 eV
Entropy at 298.15 K (vibrations below 60 cm^-1 counted as 60): 494.7 J/(mol K)
Rotational constants (GHz): 0.793, 0.466, 0.428

### C[C@H]1NC[C@H]2CC[C@H](C(C)(C)C)N[C@H]21, C12H24N2

Frequencies (harmonic, cm-1): 52, 76, 112, 169, 178, 210, 233, 242, 252, 273, 294, 304, 309, 330, 364, 374, 387, 429, 462, 474, 532, 554, 614, 654, 710, 757, 765, 803, 859, 862, 913, 923, 945, 950, 953, 960, 978, 989, 1006, 1026, 1031, 1043, 1059, 1071, 1083, 1123, 1137, 1149, 1156, 1177, 1211, 1233, 1250, 1259, 1268, 1270, 1287, 1295, 1321, 1338, 1340, 1359, 1376, 1379, 1384, 1391, 1393, 1395, 1403, 1422, 1423, 1444, 1483, 1492, 1493, 1497, 1499, 1499, 1502, 1510, 1511, 1514, 1524, 1529, 2920, 2973, 2999, 3017, 3021, 3023, 3026, 3030, 3040, 3041, 3075, 3078, 3085, 3090, 3091, 3096, 3097, 3108, 3109, 3115, 3120, 3142, 3528, 3532
Zero-point energy: 9.619 eV
Entropy at 298.15 K (vibrations below 60 cm^-1 counted as 60): 483.0 J/(mol K)
Rotational constants (GHz): 1.181, 0.493, 0.397

### C[C@H]1NC[C@H]2CC[C@H](C(C)(C)C)N[C@@H]21, C12H24N2

Frequencies (harmonic, cm-1): 46, 71, 101, 132, 139, 214, 216, 242, 247, 252, 274, 284, 310, 338, 352, 387, 409, 434, 451, 459, 498, 527, 540, 590, 634, 745, 785, 820, 851, 862, 894, 928, 939, 951, 952, 959, 983, 992, 1008, 1032, 1042, 1047, 1082, 1112, 1116, 1130, 1143, 1152, 1179, 1194, 1212, 1230, 1241, 1254, 1263, 1284, 1295, 1320, 1324, 1344, 1356, 1364, 1372, 1378, 1398, 1400, 1400, 1413, 1417, 1428, 1436, 1440, 1477, 1486, 1487, 1495, 1497, 1499, 1500, 1505, 1511, 1523, 1527, 1533, 2889, 2894, 2981, 3012, 3017, 3021, 3025, 3027, 3028, 3033, 3046, 3073, 3079, 3095, 3098, 3100, 3101, 3102, 3107, 3118, 3119, 3125, 3522, 3570
Zero-point energy: 9.598 eV
Entropy at 298.15 K (vibrations below 60 cm^-1 counted as 60): 492.7 J/(mol K)
Rotational constants (GHz): 1.242, 0.432, 0.355

### C[C@H]1NC[C@H]2CC[C@@H](C(C)(C)C)N[C@H]21, C12H24N2

Frequencies (harmonic, cm-1): 19, 76, 119, 130, 178, 215, 218, 242, 250, 255, 272, 281, 310, 336, 366, 388, 393, 454, 462, 465, 534, 543, 623, 634, 717, 757, 783, 820, 835, 881, 915, 930, 949, 950, 960, 965, 978, 980, 1003, 1018, 1033, 1044, 1050, 1084, 1088, 1117, 1139, 1151, 1160, 1196, 1215, 1223, 1252, 1260, 1262, 1277, 1283, 1303, 1320, 1330, 1340, 1352, 1372, 1382, 1392, 1396, 1398, 1400, 1406, 1424, 1427, 1442, 1478, 1484, 1492, 1495, 1496, 1498, 1504, 1506, 1512, 1518, 1520, 1528, 2921, 2962, 2999, 3024, 3026, 3029, 3030, 3038, 3042, 3043, 3057, 3076, 3079, 3087, 3092, 3098, 3101, 3104, 3113, 3114, 3131, 3138, 3498, 3528
Zero-point energy: 9.614 eV
Entropy at 298.15 K (vibrations below 60 cm^-1 counted as 60): 486.0 J/(mol K)
Rotational constants (GHz): 1.213, 0.468, 0.387